**Reaction energies (calculated, gas phase, 298.15 K, ±0.8 kcal/mol)**

reaction: type; reaction enthalpy (kcal/mol)
- CCSC(=O)CCc1ccccc1Cl + Cl (hydrogen chloride) ⇌ CCSC(=O)CCc1ccccc1 + ClCl (chlorine): reverse of the chlorination of the aromatic ring; 29.2
- COC(=O)C(Cl)C(=O)SCCC(=O)O + Cl (hydrogen chloride) ⇌ COC(=O)CC(=O)SCCC(=O)O + ClCl (chlorine): reverse of the chlorination of a saturated carbon; 21.8
- COC(=O)CS(=O)C(=O)CC(F)F + O (water) ⇌ COC(=O)CSC(=O)CC(F)F + OO (hydrogen peroxide): reverse of the oxidation of the sulfur atom with hydrogen peroxide; 40.9
- CCOC(F)(F)F + COC(=O)CSC=O ⇌ COC(=O)CSC(=O)COC(F)(F)F + C (methane): reverse of the exchange of groups with methane; -4.3
- CO (methanol) + Cc1ccc(CC(=O)SCC(=O)O)cc1 ⇌ COC(=O)CSC(=O)Cc1ccc(C)cc1 + O (water): reverse of the hydrolysis of the C(=O)-O bond; -5.2
- CNC(=O)CSC(=O)COC + O (water) ⇌ COCC(=O)SCC(=O)O + CN (methylamine): reverse of the condensation of the acid with methylamine; 7.8
- C=CCSC(=O)CCOC + O (water) ⇌ COCCC(=O)SCCCO: reverse of the loss of water; -12.2